Geometry and vibrations of CO[C@@H]1C[C@@H](C)[C@H]2C[C@@H](C(C)C)C[C@H]21, C13H24O, calculated (gas phase, Å, at the energy minimum)

Harmonic vibrations (cm^-1): 47, 72, 75, 114, 126, 156, 182, 211, 224, 232, 249, 269, 281, 301, 338, 364, 394, 425, 446, 473, 513, 556, 582, 662, 732, 801, 851, 859, 896, 906, 910, 929, 941, 959, 967, 973, 996, 1011, 1042, 1051, 1058, 1091, 1099, 1131, 1146, 1148, 1171, 1179, 1186, 1192, 1203, 1210, 1230, 1238, 1259, 1272, 1291, 1300, 1313, 1321, 1336, 1343, 1350, 1354, 1358, 1380, 1391, 1397, 1404, 1404, 1416, 1420, 1479, 1481, 1488, 1494, 1500, 1500, 1503, 1506, 1510, 1512, 1517, 1519, 2982, 2991, 2995, 2998, 3004, 3016, 3025, 3028, 3030, 3033, 3044, 3047, 3056, 3076, 3094, 3095, 3099, 3100, 3103, 3105, 3110, 3115, 3117, 3135
Zero-point energy: 9.554 eV
Entropy at 298.15 K (vibrations below 60 cm^-1 counted as 60): 504.8 J/(mol K)
Rotational constants (GHz): 1.062, 0.425, 0.329

38
CO[C@@H]1C[C@@H](C)[C@H]2C[C@@H](C(C)C)C[C@H]21
C -4.185 0.746 -0.115
O -3.091 1.466 -0.631
C -1.900 1.255 0.115
C -0.897 2.301 -0.344
C -0.358 1.726 -1.653
C 0.858 2.447 -2.210
C -0.155 0.240 -1.311
C 1.182 -0.118 -0.651
C 0.841 -1.241 0.330
C 1.931 -1.563 1.348
C 3.224 -1.993 0.663
C 1.474 -2.640 2.326
C -0.467 -0.728 0.936
C -1.231 -0.088 -0.231
H -4.405 1.053 0.913
H -5.042 0.966 -0.746
H -4.008 -0.333 -0.124
H -2.135 1.328 1.184
H -1.359 3.281 -0.450
H -0.089 2.379 0.390
H -1.165 1.787 -2.386
H 1.682 2.451 -1.496
H 1.211 1.974 -3.127
H 0.615 3.484 -2.442
H -0.289 -0.380 -2.199
H 1.566 0.730 -0.073
H 1.946 -0.389 -1.379
H 0.627 -2.153 -0.244
H 2.129 -0.645 1.913
H 3.987 -2.245 1.400
H 3.622 -1.209 0.021
H 3.051 -2.878 0.047
H 2.265 -2.882 3.036
H 0.598 -2.327 2.893
H 1.217 -3.556 1.788
H -1.049 -1.501 1.438
H -0.224 0.033 1.687
H -1.979 -0.779 -0.618